## Calculated conformers (gas phase, atoms numbered as in the SMILES, hydrogens last, ±0.4 kJ/mol)

### CC(C)(C)c1cc2c(nn1)[C@@H](NC(=O)[C@@]13CCS[C@@H]1OCS3)CC2

| conformer | shape | energy above the lowest (kJ/mol) |
| --- | --- | --- |
| 1 | C1-C2-C5-C6 178°; C8-C11-N12-C13 -172°; C11-N12-C13-O14 -8°; N12-C13-C15-C16 134° | 0.00 |
| 2 | C1-C2-C5-C6 -121°; C8-C11-N12-C13 -172°; C11-N12-C13-O14 -1°; N12-C13-C15-C16 -164°; hydrogen bond N12-H···O20 2.30 Å | 3.07 |
| 3 | C1-C2-C5-C6 -122°; C8-C11-N12-C13 -174°; C11-N12-C13-O14 -7°; N12-C13-C15-C16 129° | 4.70 |
| 4 | C1-C2-C5-C6 2°; C8-C11-N12-C13 -178°; C11-N12-C13-O14 0°; N12-C13-C15-C16 -170° | 7.49 |
| 5 | C1-C2-C5-C6 -58°; C8-C11-N12-C13 58°; C11-N12-C13-O14 13°; N12-C13-C15-C16 -160°; hydrogen bond N12-H···O20 2.29 Å | 8.67 |

### CC(C)(C)c1cc2c(nn1)[C@@H](NC(=O)[C@@]13CCS[C@H]1OCS3)CC2

| conformer | shape | energy above the lowest (kJ/mol) |
| --- | --- | --- |
| 1 | C1-C2-C5-C6 121°; C8-C11-N12-C13 59°; C11-N12-C13-O14 20°; N12-C13-C15-C16 -138°; hydrogen bond N12-H···O20 1.97 Å | 0.00 |
| 2 | C1-C2-C5-C6 -177°; C8-C11-N12-C13 -179°; C11-N12-C13-O14 -7°; N12-C13-C15-C16 -159°; hydrogen bond N12-H···O20 2.01 Å | 0.42 |
| 3 | C1-C2-C5-C6 -3°; C8-C11-N12-C13 -178°; C11-N12-C13-O14 -7°; N12-C13-C15-C16 -158°; hydrogen bond N12-H···O20 2.00 Å | 4.64 |
| 4 | C1-C2-C5-C6 -2°; C8-C11-N12-C13 54°; C11-N12-C13-O14 16°; N12-C13-C15-C16 -133°; hydrogen bond N12-H···O20 1.98 Å | 5.48 |

### CC(C)(C)c1cc2c(nn1)[C@@H](NC(=O)[C@]13CCS[C@@H]1OCS3)CC2

| conformer | shape | energy above the lowest (kJ/mol) |
| --- | --- | --- |
| 1 | C1-C2-C5-C6 -59°; C8-C11-N12-C13 -156°; C11-N12-C13-O14 -11°; N12-C13-C15-C16 150°; hydrogen bond N12-H···O20 1.95 Å | 0.00 |
| 2 | C1-C2-C5-C6 -179°; C8-C11-N12-C13 -164°; C11-N12-C13-O14 -7°; N12-C13-C15-C16 151°; hydrogen bond N12-H···O20 1.97 Å | 0.00 |
| 3 | C1-C2-C5-C6 63°; C8-C11-N12-C13 -164°; C11-N12-C13-O14 -8°; N12-C13-C15-C16 150°; hydrogen bond N12-H···O20 1.96 Å | 0.01 |
| 4 | C1-C2-C5-C6 180°; C8-C11-N12-C13 -179°; C11-N12-C13-O14 3°; N12-C13-C15-C16 151°; hydrogen bond N12-H···O20 1.97 Å | 6.23 |
| 5 | C1-C2-C5-C6 1°; C8-C11-N12-C13 58°; C11-N12-C13-O14 7°; N12-C13-C15-C16 148°; hydrogen bond N12-H···O20 2.01 Å | 6.47 |

### CC(C)(C)/C(=C/[C@@H]1CO1)C1CC1

| conformer | shape | energy above the lowest (kJ/mol) |
| --- | --- | --- |
| 1 | C1-C2-C5-C6 123°; C5-C6-C7-C8 -136°; C2-C5-C10-C11 -74° | 0.00 |
| 2 | C1-C2-C5-C6 -3°; C5-C6-C7-C8 -169°; C2-C5-C10-C11 73° | 0.27 |
| 3 | C1-C2-C5-C6 -123°; C5-C6-C7-C8 -59°; C2-C5-C10-C11 75° | 6.56 |
| 4 | C1-C2-C5-C6 123°; C5-C6-C7-C8 112°; C2-C5-C10-C11 -146° | 9.72 |

### CC(C)(C)/C(=C\[C@@H]1CO1)C1CC1

| conformer | shape | energy above the lowest (kJ/mol) |
| --- | --- | --- |
| 1 | C1-C2-C5-C6 52°; C5-C6-C7-C8 -138°; C2-C5-C10-C11 -154° | 0.00 |
| 2 | C1-C2-C5-C6 62°; C5-C6-C7-C8 -151°; C2-C5-C10-C11 154° | 1.74 |
| 3 | C1-C2-C5-C6 -34°; C5-C6-C7-C8 -86°; C2-C5-C10-C11 79° | 5.33 |
| 4 | C1-C2-C5-C6 32°; C5-C6-C7-C8 135°; C2-C5-C10-C11 91° | 5.56 |

### Cc1ccc(CC(=O)N(C)CC#N)cc1

| conformer | shape | energy above the lowest (kJ/mol) |
| --- | --- | --- |
| 1 | C4-C5-C6-C7 36°; C5-C6-C7-O8 -107°; C6-C7-N9-C10 -12°; C7-N9-C11-C12 90° | 0.00 |
| 2 | C4-C5-C6-C7 37°; C5-C6-C7-O8 -106°; C6-C7-N9-C10 -12°; C7-N9-C11-C12 94° | 0.01 |
| 3 | C4-C5-C6-C7 -47°; C5-C6-C7-O8 101°; C6-C7-N9-C10 -7°; C7-N9-C11-C12 110° | 1.57 |
| 4 | C4-C5-C6-C7 -47°; C5-C6-C7-O8 105°; C6-C7-N9-C10 6°; C7-N9-C11-C12 125° | 1.65 |
| 5 | C4-C5-C6-C7 135°; C5-C6-C7-O8 103°; C6-C7-N9-C10 1°; C7-N9-C11-C12 119° | 1.85 |